Geometry of CO[C@@H]1CCCC[C@@H]([Si](C)(C)C)[C@@H]2CCCC[C@@]12[N+](=O)[O-], C16H31NO3Si (calculated, isolated molecules, Å, at the energy minimum)

52
C16H31NO3Si
C 2.611 0.181 1.335
H 0.755 -1.495 2.811
C -2.900 1.167 -1.726
H 3.033 2.959 1.251
C -0.071 -0.783 2.874
N -1.061 1.193 1.830
H 2.567 -0.830 1.747
C -1.529 -1.537 0.450
H 2.318 -1.892 -0.333
O -1.056 1.789 2.897
H 0.076 0.612 -4.263
C 1.171 -0.707 -1.754
H -0.088 2.076 -3.291
H 1.402 1.243 2.741
H -2.554 -2.914 1.758
C -1.985 -1.416 -2.984
H 3.199 -1.318 -1.712
H -2.213 -0.834 3.064
H 3.410 0.681 1.885
C -0.621 1.200 -3.666
C 0.010 0.119 1.635
H 0.820 -1.648 -2.190
C -1.388 -1.544 2.955
H -2.645 2.167 -1.376
C 2.453 -1.017 -0.975
H -1.574 -2.181 -0.428
H -1.391 -2.165 3.851
C -0.230 -0.725 0.369
H -2.467 -1.218 -3.944
H 4.114 0.034 -0.147
C 1.967 3.175 1.367
H -3.460 0.675 -0.933
C 0.018 -0.018 -0.988
O -1.842 1.409 0.923
C 3.027 0.130 -0.140
C -1.597 -2.392 1.710
H -2.723 -1.898 -2.343
O 1.164 2.106 0.913
H 2.800 1.087 -0.614
H -2.392 -0.872 0.405
H -3.556 1.266 -2.594
H 0.559 -1.477 0.471
H 1.758 3.395 2.417
H 1.446 -0.071 -2.597
C 1.322 0.935 1.692
H -0.818 -3.160 1.667
H 0.338 1.006 -0.784
H 0.080 -0.177 3.766
Si -1.387 0.214 -2.263
H 1.714 4.040 0.761
H -1.409 1.554 -4.333
H -1.177 -2.125 -3.166

Rotational constants (GHz): 0.353, 0.269, 0.232